**Reaction enthalpies from bond strengths, calculated (isolated molecules, 298.15 K, bond dissociation enthalpies in kJ/mol, machine-learned potential, ±1.9 kJ/mol)**

CCC(Br)C#N + ClCl (chlorine) -> N#CC(Br)CCl + CCl (chloromethane); broken C-C in CCC(Br)C#N 375, Cl-Cl in ClCl (chlorine) 242; formed C-Cl in N#CC(Br)CCl 339, C-Cl in CCl (chloromethane) 350; ΔH 617 - 689 = -72 kJ/mol